# Computed electron affinities of radicals (isolated molecules, 298.15 K, from a machine-learned potential, ±2 kJ/mol)

radical	anion	electron affinity (kJ/mol)
C=C[C](N)C(=O)OCS	C=C[C-](N)C(=O)OCS	143
C=CC([NH])C(=O)OCS	C=CC([NH-])C(=O)OCS	151
C=CC(N)C(=O)OC[S]	C=CC(N)C(=O)OC[S-]	248
C=CC(F)OC=C[S]	C=CC(F)OC=C[S-]	222
O=C[CH]O	O=C[CH-]O	138
[O]CC=O	O=CC[O-]	227
C=CC([O])CC=O	C=CC([O-])CC=O	252
C=CC(O)[CH]C=O	C=CC(O)[CH-]C=O	226
C=NC(=O)[CH]OC(C)=O	C=NC(=O)[CH-]OC(C)=O	225
[CH2]C(=O)OCC(=O)N=C	C=NC(=O)COC([CH2-])=O	220